## Computed conformers (gas phase, atoms numbered as in the SMILES, hydrogens last, from a machine-learned potential, ±0.1 kcal/mol)

### CO[C@@H]1N[C@@H]2S[C@H]([Si](C)(C)C)S[C@@H]2C[C@H]1[C@@H](C)c1cnon1

conformer: shape, energy above the lowest (kcal/mol)
1: C1-O2-C3-N4 -68°; S6-C7-Si8-C9 -55°; C14-C15-C16-C17 -54°; C15-C16-C18-C19 95°; O2 on C3 equatorial; S6 on C5 equatorial; S12 on C13 axial; C16 on C15 equatorial, 0.00
2: C1-O2-C3-N4 -70°; S6-C7-Si8-C9 -176°; C14-C15-C16-C17 -54°; C15-C16-C18-C19 95°; O2 on C3 equatorial; S6 on C5 equatorial; S12 on C13 axial; C16 on C15 equatorial, 0.00
3: C1-O2-C3-N4 -75°; S6-C7-Si8-C9 -178°; C14-C15-C16-C17 81°; C15-C16-C18-C19 -7°; O2 on C3 equatorial; S6 on C5 equatorial; S12 on C13 axial; C16 on C15 equatorial, 2.33
4: C1-O2-C3-N4 -70°; S6-C7-Si8-C9 -55°; C14-C15-C16-C17 -174°; C15-C16-C18-C19 -64°; O2 on C3 equatorial; S6 on C5 equatorial; S12 on C13 axial; C16 on C15 equatorial, 3.02

### Cc1ccc(CC(=O)SCC2CC2)cc1

1: C4-C5-C6-C7 99°; C5-C6-C7-O8 82°; C6-C7-S9-C10 173°; C7-S9-C10-C11 -95°; S9-C10-C11-C12 152°, 0.00
2: C4-C5-C6-C7 103°; C5-C6-C7-O8 80°; C6-C7-S9-C10 177°; C7-S9-C10-C11 97°; S9-C10-C11-C12 -152°, 0.27
3: C4-C5-C6-C7 107°; C5-C6-C7-O8 85°; C6-C7-S9-C10 176°; C7-S9-C10-C11 81°; S9-C10-C11-C12 150°, 0.47
4: C4-C5-C6-C7 109°; C5-C6-C7-O8 84°; C6-C7-S9-C10 176°; C7-S9-C10-C11 -175°; S9-C10-C11-C12 80°, 1.10
5: C4-C5-C6-C7 107°; C5-C6-C7-O8 81°; C6-C7-S9-C10 175°; C7-S9-C10-C11 -166°; S9-C10-C11-C12 -81°, 1.12

### O=C(N[C@@H]1CCCCS1)c1ccno1

1: O1-C2-N3-C4 5°; C2-N3-C4-C5 -73°; O1-C2-C10-C11 1°; N3 on C4 axial, 0.00
2: O1-C2-N3-C4 5°; C2-N3-C4-C5 -133°; O1-C2-C10-C11 0°; N3 on C4 equatorial, 0.22
3: O1-C2-N3-C4 -6°; C2-N3-C4-C5 52°; O1-C2-C10-C11 -1°; N3 on C4 equatorial, 3.10
4: O1-C2-N3-C4 -6°; C2-N3-C4-C5 77°; O1-C2-C10-C11 -2°; N3 on C4 axial, 3.75
5: O1-C2-N3-C4 7°; C2-N3-C4-C5 -75°; O1-C2-C10-C11 161°; N3 on C4 axial, 4.17